Distorted molecules: calculated positions (Å) and forces (eV/Å, ±0.009); atoms in the order of the SMILES, hydrogens last

Cc1ccc(NC(=O)Nc2cccs2)cc1

Energy above the relaxed shape: 0.154 eV

atom  x (Å)   y (Å)   z (Å)   Fx (eV/Å)  Fy (eV/Å)  Fz (eV/Å)
C1    2.608   2.630   -3.406  -0.032     -0.007     0.013
C2    1.794   1.990   -2.316  0.034      0.025      -0.032
C3    1.751   0.604   -2.173  -0.005     -0.020     0.016
C4    0.987   0.010   -1.180  -0.012     0.024      -0.004
C5    0.237   0.794   -0.300  -0.004     -0.047     0.005
N6    -0.527  0.113   0.665   0.026      0.028      -0.025
C7    -1.192  0.653   1.727   -0.028     0.003      0.020
O8    -1.247  1.834   2.005   -0.001     -0.018     -0.002
N9    -1.866  -0.286  2.504   0.016      0.014      -0.035
C10   -1.715  -1.674  2.408   -0.009     -0.028     -0.009
C11   -2.393  -2.524  1.576   -0.006     0.002      -0.008
C12   -1.961  -3.872  1.701   0.004      0.093      0.016
C13   -0.967  -4.019  2.628   -1.745     3.242      -1.089
S14   -0.530  -2.528  3.341   -0.024     0.021      -0.016
C15   0.267   2.180   -0.426  -0.005     0.033      0.000
C16   1.044   2.755   -1.428  -0.009     -0.023     0.025
H17   2.076   2.605   -4.358  -0.005     0.000      -0.006
H18   3.554   2.111   -3.545  0.021      -0.009     -0.001
H19   2.822   3.671   -3.173  0.002      0.005      0.002
H20   2.328   -0.022  -2.841  -0.001     -0.001     -0.002
H21   0.975   -1.068  -1.080  0.001      -0.008     -0.002
H22   -0.548  -0.889  0.582   -0.002     -0.006     0.004
H23   -2.230  0.112   3.353   -0.003     0.004      0.020
H24   -3.172  -2.181  0.914   0.001      0.005      0.004
H25   -2.376  -4.694  1.142   -0.009     -0.018     -0.009
H26   -0.517  -4.856  2.908   1.791      -3.327     1.118
H27   -0.300  2.791   0.254   0.002      0.001      0.000
H28   1.063   3.834   -1.512  0.003      0.013      -0.002

C#CC[C@@H](N=O)c1ccco1

Energy above the relaxed shape: 0.420 eV

atom  x (Å)   y (Å)   z (Å)   Fx (eV/Å)  Fy (eV/Å)  Fz (eV/Å)
C1    -1.754  2.467   -0.834  0.040      -0.060     -0.034
C2    -1.160  1.520   -1.285  -0.014     0.029      0.002
C3    -0.456  0.349   -1.797  0.004      -0.021     0.010
C4    -0.525  -0.801  -0.799  -0.367     0.462      0.636
N5    0.039   -2.099  -1.348  -4.019     -1.096     8.226
O6    0.525   -1.993  -2.336  4.419      0.580      -8.824
C7    0.191   -0.541  0.473   -0.130     0.022      -0.053
C8    -0.163  -0.628  1.778   0.024      0.005      0.038
C9    0.997   -0.258  2.533   0.034      0.001      -0.072
C10   1.961   0.018   1.622   -0.009     -0.007     0.081
O11   1.491   -0.152  0.358   0.023      0.014      -0.024
H12   -2.269  3.309   -0.446  -0.011     0.018      0.009
H13   -0.895  0.033   -2.743  -0.007     0.003      -0.018
H14   0.586   0.596   -1.996  0.018      0.010      -0.004
H15   -1.558  -1.049  -0.551  -0.006     0.033      0.013
H16   -1.130  -0.911  2.154   -0.004     0.002      -0.005
H17   1.096   -0.203  3.601   0.005      0.000      0.024
H18   2.984   0.334   1.703   0.002      0.002      -0.005